Calculated geometry (isolated molecules, Å, at the energy minimum):

22
C6H12N2OS
C -1.5482 -0.7296 -1.0748
H 2.5305 -1.8956 4.0619
C 0.5343 0.4509 0.8756
H 3.3560 -0.5076 3.2860
H 2.5940 -1.7785 2.2759
N 1.3662 0.5929 1.8526
C 0.6890 1.2122 -0.3318
H -2.1966 -0.0665 -3.5785
S 0.9850 -0.3315 3.2205
H -2.8053 1.2736 -2.5935
C -0.0477 1.1729 -1.4780
H -0.7259 -1.3280 -0.6888
N -1.0382 0.3452 -1.8945
H -2.1769 -1.3658 -1.6936
H -0.2921 -0.2447 0.9955
H 0.2110 1.9084 -2.2303
H -2.1440 -0.3671 -0.2320
H -1.3662 1.4938 -3.5995
H 1.4946 1.9327 -0.3236
C 2.5405 -1.2217 3.2090
C -1.9010 0.7869 -2.9705
O -0.0589 -1.3329 2.9126

Structure: CN(C)/C=C\C=N\[S@](C)=O

24
C9H12N2O
C -1.7433 0.9050 1.9673
H -3.9324 3.3535 2.1182
C 2.6079 -2.2848 -2.0039
O -1.5958 1.5237 0.7444
H 2.1646 -0.0572 -3.1703
C -2.7034 1.5553 2.6884
H -2.4809 3.1502 -0.1801
H 1.9089 -2.8707 -2.6098
H 3.0045 -2.9237 -1.2187
N 1.9735 -1.1284 -1.4082
H -3.0157 1.2792 3.6788
C -2.4746 2.5622 0.7190
C 1.3448 -1.2754 -0.2117
H 0.3600 -1.6166 2.1084
C -0.1124 -0.7615 1.6259
H 3.4318 -1.9644 -2.6388
C -3.1758 2.6288 1.8771
H 0.4806 -0.3641 -2.6945
N -1.0150 -0.1853 2.3466
C 1.4840 -0.1249 -2.3253
H -0.0351 0.3462 -0.2600
C 0.3724 -0.4777 0.2988
H 1.4471 0.8428 -1.8290
H 1.7042 -2.1120 0.3776

Structure: CN(C)/C=C/C=N\c1ccco1

24
C9H12N2O
H -0.6697 4.1402 2.0904
H -1.8809 -1.9595 -3.0003
H 1.1510 -0.2484 0.7233
C 1.5254 3.7664 2.4545
H -0.6393 -3.8496 -2.7248
H -1.7237 0.2551 -0.3007
C -0.4872 -3.6182 -1.6713
C 0.2791 -0.4460 0.1229
H 1.8807 4.6156 3.0101
C -1.6276 -1.4846 -2.0539
O 1.5067 1.8093 1.3726
H -2.5143 -1.5040 -1.4129
C 2.2681 2.7037 2.0573
C -0.7795 0.5331 0.1508
C 0.2035 3.5235 1.9804
H -1.2685 -4.1197 -1.0921
N -0.5050 -2.1848 -1.4789
C 0.3011 -1.6450 -0.5260
C 0.2286 2.3223 1.3292
H 3.3045 2.4456 2.1724
N -0.8119 1.7048 0.6996
H 1.1366 -2.2948 -0.2930
H 0.4767 -4.0154 -1.3631
H -1.3547 -0.4496 -2.2463

Structure: CN(C)/C=C\C=N/c1ccco1

24
C9H12N2O
H -3.4977 -0.1533 -3.1632
H 3.2425 0.7570 -0.9407
C 2.3499 0.4335 -0.4194
H -5.5901 -0.7329 -1.4654
C -4.5540 -0.5935 -1.2142
N -1.0614 0.0560 -1.6985
O -2.6746 -0.4405 -0.0118
H 4.1516 0.0567 2.2797
H 4.5360 0.8859 0.7678
C 1.2133 0.3788 -1.1654
N 2.6095 0.1063 0.8792
H -4.4305 -0.8687 0.9983
C -2.3516 -0.2089 -1.3265
C -3.4722 -0.2927 -2.0981
H 1.3398 0.6115 -2.2138
C 3.7596 0.7199 1.5104
H 1.0124 -1.1524 1.3251
H 2.0274 -0.6910 2.6928
C -0.1413 0.0798 -0.7900
H 3.5120 1.6807 1.9734
H -0.3978 -0.1009 0.2486
C -4.0166 -0.6703 0.0273
C 1.5671 -0.3320 1.7750
H 0.8666 0.4709 2.0293

Structure: CN(C)/C=C\C=N\c1ccco1